# Calculated conformers of CN([C@@H]1CCCc2ncsc2CC1)[C@@H]1CCC[C@@H]1CCO (gas phase, atoms numbered as in the SMILES, hydrogens last, from a machine-learned potential, ±0.004 eV)

conformer: shape, ΔE (eV)
1: C1-N2-C3-C4 68°; C1-N2-C14-C15 -53°; C17-C18-C19-C20 179°; C18-C19-C20-O21 79°; C19-C20-O21-H49 -49°; hydrogen bond O21-H···N2 1.83 Å, 0.000
2: C1-N2-C3-C4 -153°; C1-N2-C14-C15 -177°; C17-C18-C19-C20 -180°; C18-C19-C20-O21 78°; C19-C20-O21-H49 -56°; hydrogen bond O21-H···N2 1.80 Å, 0.128
3: C1-N2-C3-C4 -151°; C1-N2-C14-C15 177°; C17-C18-C19-C20 83°; C18-C19-C20-O21 65°; C19-C20-O21-H49 66°, 0.264
4: C1-N2-C3-C4 -159°; C1-N2-C14-C15 177°; C17-C18-C19-C20 -178°; C18-C19-C20-O21 77°; C19-C20-O21-H49 -55°; hydrogen bond O21-H···N2 1.81 Å, 0.330
5: C1-N2-C3-C4 62°; C1-N2-C14-C15 -173°; C17-C18-C19-C20 165°; C18-C19-C20-O21 -56°; C19-C20-O21-H49 -64°, 0.356